# Bond dissociation enthalpy by substituent, computed (isolated molecules, 298.15 K, from a machine-learned potential, ±2 kJ/mol)

{"substituent": "bromo", "molecule": "CN(C)C(O)C(=O)OCBr", "product": "CN(C)[C](O)C(=O)OCBr + [H]", "bond_dissociation_enthalpy_kj_per_mol": 342.4}
{"substituent": "methyl", "molecule": "CCOC(=O)C(O)N(C)C", "product": "CCOC(=O)[C](O)N(C)C + [H]", "bond_dissociation_enthalpy_kj_per_mol": 343.1}
{"substituent": "cyano", "molecule": "CN(C)C(O)C(=O)OCC#N", "product": "CN(C)[C](O)C(=O)OCC#N + [H]", "bond_dissociation_enthalpy_kj_per_mol": 333.8}
{"substituent": "chloro", "molecule": "CN(C)C(O)C(=O)OCCl", "product": "CN(C)[C](O)C(=O)OCCl + [H]", "bond_dissociation_enthalpy_kj_per_mol": 343.2}
{"substituent": "hydroxymethyl", "molecule": "CN(C)C(O)C(=O)OCCO", "product": "CN(C)[C](O)C(=O)OCCO + [H]", "bond_dissociation_enthalpy_kj_per_mol": 333.3}

{"substituent": "aminomethyl", "molecule": "CC(=O)OCSCCN", "product": "CC(=O)O[CH]SCCN + [H]", "bond_dissociation_enthalpy_kj_per_mol": 400.1}
{"substituent": "cyano", "molecule": "CC(=O)OCSCC#N", "product": "CC(=O)O[CH]SCC#N + [H]", "bond_dissociation_enthalpy_kj_per_mol": 403.7}
{"substituent": "amino", "molecule": "CC(=O)OCSCN", "product": "CC(=O)O[CH]SCN + [H]", "bond_dissociation_enthalpy_kj_per_mol": 398.3}
{"substituent": "cyclopropyl", "molecule": "CC(=O)OCSCC1CC1", "product": "CC(=O)O[CH]SCC1CC1 + [H]", "bond_dissociation_enthalpy_kj_per_mol": 393.5}
{"substituent": "H", "molecule": "CSCOC(C)=O", "product": "CS[CH]OC(C)=O + [H]", "bond_dissociation_enthalpy_kj_per_mol": 395.7}

{"substituent": "H", "molecule": "CC(=O)OCC[N+](=O)[O-]", "product": "CC([O])=O + [CH2]C[N+](=O)[O-]", "bond_dissociation_enthalpy_kj_per_mol": 373.3}
{"substituent": "4-methoxyphenyl", "molecule": "COc1ccc(C(C[N+](=O)[O-])OC(C)=O)cc1", "product": "COc1ccc([CH]C[N+](=O)[O-])cc1 + CC([O])=O", "bond_dissociation_enthalpy_kj_per_mol": 321.1}
{"substituent": "methyl", "molecule": "CC(=O)OC(C)C[N+](=O)[O-]", "product": "CC([O])=O + C[CH]C[N+](=O)[O-]", "bond_dissociation_enthalpy_kj_per_mol": 370.6}
{"substituent": "methylsulfonyl", "molecule": "CC(=O)OC(C[N+](=O)[O-])S(C)(=O)=O", "product": "CC([O])=O + CS(=O)(=O)[CH]C[N+](=O)[O-]", "bond_dissociation_enthalpy_kj_per_mol": 361.8}
{"substituent": "cyclopropyl", "molecule": "CC(=O)OC(C[N+](=O)[O-])C1CC1", "product": "CC([O])=O + O=[N+]([O-])C[CH]C1CC1", "bond_dissociation_enthalpy_kj_per_mol": 362.8}